**Enthalpies of isomers, calculated (isolated molecules, 298.15 K, machine-learned potential, ±0.2 kcal/mol)**

**C12H14N2O2S**

isomer: relative enthalpy (kcal/mol)
- O=C(N[C@@H]1OCCS1)[C@H]1CCc2cccnc21: 0.4
- O=C(N[C@@H]1OCCS1)[C@@H]1CCc2cccnc21: 0.0

**C11H14O2**

- CO[C@@H]1CO[C@H](c2ccccc2)C1: 0.8
- CO[C@@H]1CO[C@@H](c2ccccc2)C1: 0.0